Enthalpies of homolysis of CSCOC(=O)NCS, calculated (gas phase, 298.15 K, ±0.5 kcal/mol):

bond: radicals formed | enthalpy of homolysis (kcal/mol)
C-S: [CH3] (methyl radical) + O=C(NCS)OC[S] | 72.9
C-S: C[S] + [CH2]OC(=O)NCS | 71.5
C-O: [CH2]SC + [O]C(=O)NCS | 81.6
C-O: CSC[O] + O=[C]NCS | 97.1
C-N: CSCO[C]=O + [NH]CS | 100.9
C-N: CSCOC([NH])=O + [CH2]S | 90.2
C-S: [CH2]NC(=O)OCSC + [SH] (sulfanyl radical) | 68.7
C-H: [CH2]SCOC(=O)NCS + [H] (hydrogen atom) | 95.2
C-H: CS[CH]OC(=O)NCS + [H] (hydrogen atom) | 94.2
N-H: CSCOC(=O)[N]CS + [H] (hydrogen atom) | 108.1
C-H: CSCOC(=O)N[CH]S + [H] (hydrogen atom) | 92.5
S-H: CSCOC(=O)NC[S] + [H] (hydrogen atom) | 87.2